## Deprotonation enthalpies of CN(C)CC(N)CC(=O)O (computed, isolated molecules, 298.15 K, ±2 kJ/mol)

ion formed: atom, deprotonation enthalpy (kJ/mol)
CN(C)CC(N)CC(=O)[O-]: O, 1441
CN(C)CC(N)[CH-]C(=O)O: C, 1534